Enthalpies of isomers of C8H9F3O2 (computed, gas phase, 298.15 K, from a machine-learned potential, ±2 kJ/mol):

isomer,enthalpy above the lowest of these (kJ/mol)
C=C(CO/C=C/C(F)(F)F)[C@@H]1CO1,294.7
FC(F)(F)O/C(=C\[C@@H]1CO1)C1CC1,293.6
C=C/C=C/O[C@@H](C=C)OC(F)(F)F,226.0
C=C[C@@H](OC/C=C/C=O)C(F)(F)F,215.6
O=C[C@@H](/C=C/C1CC1)OC(F)(F)F,211.2
C=CO[C@@H](/C=C/C(F)(F)F)C(C)=O,183.6
C=C[C@@H](O/C=C/C(F)(F)F)C(C)=O,179.6
C=CC/C=C/C(=O)COC(F)(F)F,165.7
O=C(O)C/C=C/[C@@H]1C[C@H]1C(F)(F)F,89.0
O=C[C@@H]1C=CCC[C@H]1OC(F)(F)F,85.8
O=C1O[C@@H](C2CC2)C[C@H]1C(F)(F)F,73.5
O=C(O)C[C@@H]1CCC=C1C(F)(F)F,0.0